**Calculated conformers (isolated molecules, atoms numbered as in the SMILES, hydrogens last, ±0.1 kcal/mol)**

**C[C@@H](CCO)[C@@H]1CC[C@@]2(F)CC[C@H](O)N[C@@H]12**

conformer: shape, energy above the lowest (kcal/mol)
1: C1-C2-C3-C4 177°; C2-C3-C4-O5 -82°; C3-C4-O5-H25 4°; C1-C2-C6-C7 69°; C12-C13-O14-H36 -46°; hydrogen bond O5-H···N15 1.93 Å, 0.00
2: C1-C2-C3-C4 -169°; C2-C3-C4-O5 -86°; C3-C4-O5-H25 175°; C1-C2-C6-C7 62°; C12-C13-O14-H36 172°; hydrogen bond N15-H···O5 2.08 Å, 0.99
3: C1-C2-C3-C4 -58°; C2-C3-C4-O5 -61°; C3-C4-O5-H25 64°; C1-C2-C6-C7 179°; C12-C13-O14-H36 -44°, 1.65
4: C1-C2-C3-C4 -175°; C2-C3-C4-O5 52°; C3-C4-O5-H25 62°; C1-C2-C6-C7 61°; C12-C13-O14-H36 -171°, 1.75
5: C1-C2-C3-C4 -59°; C2-C3-C4-O5 82°; C3-C4-O5-H25 179°; C1-C2-C6-C7 -177°; C12-C13-O14-H36 -169°; C8 on C9 axial; F10 on C9 equatorial; O14 on C13 axial; C6 on C16 equatorial, 2.59

**C[C@@H](CCO)[C@@H]1CC[C@@]2(F)CC[C@H](O)N[C@H]12**

1: C1-C2-C3-C4 175°; C2-C3-C4-O5 -80°; C3-C4-O5-H25 -173°; C1-C2-C6-C7 64°; C12-C13-O14-H36 -71°; C8 on C9 equatorial; F10 on C9 axial; O14 on C13 equatorial; C6 on C16 equatorial; hydrogen bond N15-H···O5 2.24 Å, 0.00
2: C1-C2-C3-C4 -63°; C2-C3-C4-O5 -175°; C3-C4-O5-H25 51°; C1-C2-C6-C7 -65°; C12-C13-O14-H36 -66°; C8 on C9 equatorial; F10 on C9 axial; O14 on C13 equatorial; C6 on C16 equatorial, 0.47
3: C1-C2-C3-C4 -63°; C2-C3-C4-O5 77°; C3-C4-O5-H25 60°; C1-C2-C6-C7 -65°; C12-C13-O14-H36 -67°; C8 on C9 equatorial; F10 on C9 axial; O14 on C13 equatorial; C6 on C16 equatorial, 1.22
4: C1-C2-C3-C4 -78°; C2-C3-C4-O5 180°; C3-C4-O5-H25 -62°; C1-C2-C6-C7 169°; C12-C13-O14-H36 -65°; C8 on C9 equatorial; F10 on C9 axial; O14 on C13 equatorial; C6 on C16 equatorial, 2.09
5: C1-C2-C3-C4 59°; C2-C3-C4-O5 72°; C3-C4-O5-H25 64°; C1-C2-C6-C7 -177°; C12-C13-O14-H36 -67°; C8 on C9 equatorial; F10 on C9 axial; O14 on C13 equatorial; C6 on C16 equatorial, 2.11

**C[C@@H](CCO)[C@H]1CC[C@@]2(F)CC[C@@H](O)N[C@@H]12**

1: C1-C2-C3-C4 -59°; C2-C3-C4-O5 -169°; C3-C4-O5-H25 -62°; C1-C2-C6-C7 60°; C12-C13-O14-H36 64°; C8 on C9 axial; F10 on C9 equatorial; O14 on C13 equatorial; C6 on C16 equatorial, 0.00
2: C1-C2-C3-C4 71°; C2-C3-C4-O5 -65°; C3-C4-O5-H25 -59°; C1-C2-C6-C7 58°; C12-C13-O14-H36 64°; C8 on C9 axial; F10 on C9 equatorial; O14 on C13 equatorial; C6 on C16 equatorial, 0.97
3: C1-C2-C3-C4 74°; C2-C3-C4-O5 -66°; C3-C4-O5-H25 -177°; C1-C2-C6-C7 59°; C12-C13-O14-H36 173°; C8 on C9 axial; F10 on C9 equatorial; O14 on C13 equatorial; C6 on C16 equatorial, 1.09
4: C1-C2-C3-C4 -59°; C2-C3-C4-O5 80°; C3-C4-O5-H25 178°; C1-C2-C6-C7 59°; C12-C13-O14-H36 173°; C8 on C9 axial; F10 on C9 equatorial; O14 on C13 equatorial; C6 on C16 equatorial, 1.18
5: C1-C2-C3-C4 -151°; C2-C3-C4-O5 178°; C3-C4-O5-H25 -58°; C1-C2-C6-C7 56°; C12-C13-O14-H36 175°; C8 on C9 axial; F10 on C9 equatorial; O14 on C13 equatorial; C6 on C16 equatorial, 1.54

**CC#C/C=C/C=C/S**

1: C4-C5-C6-C7 180°; C6-C7-S8-H16 -1°, 0.00
2: C4-C5-C6-C7 180°; C6-C7-S8-H16 -177°, 0.30
3: C4-C5-C6-C7 -30°; C6-C7-S8-H16 -6°, 3.23

**CC#C/C=C\C=C/S**

1: C4-C5-C6-C7 180°; C6-C7-S8-H16 -180°, 0.00
2: C4-C5-C6-C7 -178°; C6-C7-S8-H16 1°, 0.57
3: C4-C5-C6-C7 51°; C6-C7-S8-H16 -2°, 3.15
4: C4-C5-C6-C7 47°; C6-C7-S8-H16 152°, 3.67

**CC#C/C=C\C=C\S**

1: C4-C5-C6-C7 -180°; C6-C7-S8-H16 0°, 0.00
2: C4-C5-C6-C7 -180°; C6-C7-S8-H16 177°, 0.39
3: C4-C5-C6-C7 3°; C6-C7-S8-H16 0°, 2.89
4: C4-C5-C6-C7 -2°; C6-C7-S8-H16 169°, 3.20